Calculated enthalpies of isomers (gas phase, 298.15 K)

C14H20N4OS (±0.3 kcal/mol)

{"isomer": "CN(C)c1ccc(NC(=O)[C@]23CN[C@H]2CSCN3)cc1", "delta_h_relative_to_the_lowest_isomer_listed_kcal_per_mol": 0.0}
{"isomer": "CN(C)c1ccc(NC(=O)[C@]23CN[C@@H]2CSCN3)cc1", "delta_h_relative_to_the_lowest_isomer_listed_kcal_per_mol": 5.8}

C9H10O4 (±0.6 kcal/mol)

{"isomer": "C=C/C=C(/C(C)=O)C(=O)OC(C)=O", "delta_h_relative_to_the_lowest_isomer_listed_kcal_per_mol": 0.0}
{"isomer": "C=C/C=C(\\CC(=O)O)C(=O)C(C)=O", "delta_h_relative_to_the_lowest_isomer_listed_kcal_per_mol": 1.3}
{"isomer": "C#CCC(=O)CCC(=O)CC(=O)O", "delta_h_relative_to_the_lowest_isomer_listed_kcal_per_mol": 16.2}
{"isomer": "C=C/C=C(/C(C)=O)C(=O)C(=O)OC", "delta_h_relative_to_the_lowest_isomer_listed_kcal_per_mol": 16.9}

C8H6F2N6O4S (±0.3 kcal/mol)

{"isomer": "O=C(O[C@H](/C=N/O)Oc1nc(C(F)F)c[nH]1)c1nnns1", "delta_h_relative_to_the_lowest_isomer_listed_kcal_per_mol": 0.0}
{"isomer": "O=C(O[C@H](/C=N\\O)Oc1nc(C(F)F)c[nH]1)c1nnns1", "delta_h_relative_to_the_lowest_isomer_listed_kcal_per_mol": 2.2}

C2H5NO (±0.2 kcal/mol)

{"isomer": "N[C@H]1CO1", "delta_h_relative_to_the_lowest_isomer_listed_kcal_per_mol": 0.0}
{"isomer": "CCN=O", "delta_h_relative_to_the_lowest_isomer_listed_kcal_per_mol": 23.9}
{"isomer": "ON1CC1", "delta_h_relative_to_the_lowest_isomer_listed_kcal_per_mol": 34.8}

C7H7FN2 (±0.5 kcal/mol)

{"isomer": "F[C@H]1CCc2cncnc21", "delta_h_relative_to_the_lowest_isomer_listed_kcal_per_mol": 0.0}
{"isomer": "Fc1ccc(C2CC2)nn1", "delta_h_relative_to_the_lowest_isomer_listed_kcal_per_mol": 38.5}

C8H11BN2O5S (±0.7 kcal/mol)

{"isomer": "NS(=O)(=O)CC(=O)Nc1ccccc1B(O)O", "delta_h_relative_to_the_lowest_isomer_listed_kcal_per_mol": 0.0}
{"isomer": "CC(=O)Nc1cc(B(O)O)cc(S(N)(=O)=O)c1", "delta_h_relative_to_the_lowest_isomer_listed_kcal_per_mol": 4.6}
{"isomer": "CS(=O)(=O)[C@]1(N)COc2c(B(O)O)cncc21", "delta_h_relative_to_the_lowest_isomer_listed_kcal_per_mol": 22.4}

C11H8F3N3O3S (±0.9 kcal/mol)

{"isomer": "O=C(C/C=C\\OC(F)(F)F)Nc1nc2csnc2cc1O", "delta_h_relative_to_the_lowest_isomer_listed_kcal_per_mol": 0.0}
{"isomer": "O=C(O)c1cnc(COCc2csc(C(F)(F)F)c2)nn1", "delta_h_relative_to_the_lowest_isomer_listed_kcal_per_mol": 29.1}

C5H4F3N3O (±0.5 kcal/mol)

{"isomer": "Nc1ccnnc1OC(F)(F)F", "delta_h_relative_to_the_lowest_isomer_listed_kcal_per_mol": 0.0}
{"isomer": "Nc1cnnc(OC(F)(F)F)c1", "delta_h_relative_to_the_lowest_isomer_listed_kcal_per_mol": 0.3}
{"isomer": "Nc1cc(OC(F)(F)F)cnn1", "delta_h_relative_to_the_lowest_isomer_listed_kcal_per_mol": 0.9}